Heats of reaction (calculated, isolated molecules, 298.15 K, from a machine-learned potential, ±0.6 kcal/mol)

reaction                                                                     type                                              reaction enthalpy (kcal/mol)  ΔG (kcal/mol)  log10 K
C=C(O)CC(=O)O + chlorine, ClCl -> C=C(O)C(Cl)C(=O)O + hydrogen chloride, Cl  chlorination of a saturated carbon                -23.7                         -23.2          17.0
C=C(O)CC(=O)OC + water, O -> C=C(O)CC(=O)O + methanol, CO                    hydrolysis of the C(=O)-O bond                    5.4                           4.1            -3.0
C=C(O)CC(C)=O + hydroxylamine, NO -> C=C(O)CC(C)=NO + water, O               oxime formation                                   -11.5                         -9.5           7.0
C=C(O)CC1CC1 + hydrogen, [H][H] -> C=C(O)CCCC                                opening of the three-membered ring with hydrogen  -36.2                         -28.7          21.0
C=C(O)CC1CCC1 + methane, C -> C=C(C)O + methylcyclobutane, CC1CCC1           exchange of groups with methane                   2.6                           0.7            -0.5
C=C(O)CC1CO1 + hydrogen chloride, Cl -> CC(O)(Cl)CC1CO1                      addition of hydrogen chloride to the C=C bond     -15.5                         -5.3           3.9
C=C(O)CC=O + methane, C -> C=C(O)CC + formaldehyde, C=O                      exchange of groups with methane                   9.7                           8.7            -6.3
C=C(O)CCC#N + bromine, BrBr -> N#CCCC(O)(Br)CBr                              addition of bromine to the C=C bond               -26.8                         -15.0          11.0